Conformers, calculated (isolated molecules, atoms numbered as in the SMILES, hydrogens last, ±0.1 kcal/mol):

Nc1ccncc1/C=C/c1cc2cnoc2cn1:

| conformer | shape | relative energy (kcal/mol) |
| --- | --- | --- |
| 1 | H19-N1-C2-C3 19°; C6-C7-C8-C9 -34°; C8-C9-C10-C11 -179° | 0.00 |
| 2 | H19-N1-C2-C3 25°; C6-C7-C8-C9 34°; C8-C9-C10-C11 -180° | 0.44 |
| 3 | H19-N1-C2-C3 -155°; C6-C7-C8-C9 -156°; C8-C9-C10-C11 11° | 1.56 |

Nc1ccncc1S(N)(=O)=O:

| conformer | shape | relative energy (kcal/mol) |
| --- | --- | --- |
| 1 | H12-N1-C2-C3 15°; C6-C7-S8-N9 106°; C7-S8-N9-H17 62°; hydrogen bond N1-H···O10 2.04 Å | 0.00 |
| 2 | H12-N1-C2-C3 15°; C6-C7-S8-N9 104°; C7-S8-N9-H17 -98°; hydrogen bond N1-H···O10 2.04 Å | 0.82 |
| 3 | H12-N1-C2-C3 -13°; C6-C7-S8-N9 37°; C7-S8-N9-H17 95°; hydrogen bond N1-H···O11 1.97 Å | 2.34 |

Nc1ccoc1O/C=N\O:

| conformer | shape | relative energy (kcal/mol) |
| --- | --- | --- |
| 1 | H11-N1-C2-C3 167°; O5-C6-O7-C8 72°; C6-O7-C8-N9 -178°; C8-N9-O10-H16 179° | 0.00 |
| 2 | H11-N1-C2-C3 43°; O5-C6-O7-C8 80°; C6-O7-C8-N9 -175°; C8-N9-O10-H16 3° | 1.75 |

Nc1ccoc1S:

| conformer | shape | relative energy (kcal/mol) |
| --- | --- | --- |
| 1 | H8-N1-C2-C3 -42°; O5-C6-S7-H12 -89° | 0.00 |
| 2 | H8-N1-C2-C3 -169°; O5-C6-S7-H12 84° | 0.24 |

Nc1cn(C(F)F)cc1OC(F)(F)F:

| conformer | shape | relative energy (kcal/mol) |
| --- | --- | --- |
| 1 | H15-N1-C2-C3 -38°; C3-N4-C5-F6 104°; C8-C9-O10-C11 -78°; C9-O10-C11-F12 -56° | 0.00 |
| 2 | H15-N1-C2-C3 36°; C3-N4-C5-F6 150°; C8-C9-O10-C11 4°; C9-O10-C11-F12 -179° | 0.75 |
| 3 | H15-N1-C2-C3 -31°; C3-N4-C5-F6 43°; C8-C9-O10-C11 -84°; C9-O10-C11-F12 63° | 0.99 |

Nc1cnc([C@@H](N)C(=O)N[C@@H]2CC[C@H]3SCCC[C@@H]3N2)nn1:

| conformer | shape | relative energy (kcal/mol) |
| --- | --- | --- |
| 1 | H23-N1-C2-C3 -166°; N4-C5-C6-N7 -23°; C5-C6-N7-H27 34°; C5-C6-C8-O9 -126°; C6-C8-N10-C11 -175°; N10 on C11 equatorial; S15 on C14 equatorial; C18 on C19 equatorial; C13 on C14 equatorial; N20 on C19 equatorial; hydrogen bond N10-H···N21 2.18 Å | 0.00 |
| 2 | H23-N1-C2-C3 -30°; N4-C5-C6-N7 165°; C5-C6-N7-H27 13°; C5-C6-C8-O9 -118°; C6-C8-N10-C11 -169°; N10 on C11 equatorial; S15 on C14 equatorial; C18 on C19 equatorial; C13 on C14 equatorial; N20 on C19 equatorial; hydrogen bond N7-H···N21 2.16 Å; hydrogen bond N7-H···O9 2.14 Å; hydrogen bond N10-H···N4 2.23 Å | 1.44 |
| 3 | H23-N1-C2-C3 -33°; N4-C5-C6-N7 -56°; C5-C6-N7-H27 -74°; C5-C6-C8-O9 37°; C6-C8-N10-C11 -179° | 3.30 |
| 4 | H23-N1-C2-C3 -28°; N4-C5-C6-N7 -162°; C5-C6-N7-H27 179°; C5-C6-C8-O9 -161°; C6-C8-N10-C11 174°; N10 on C11 equatorial; S15 on C14 equatorial; C18 on C19 equatorial; C13 on C14 equatorial; N20 on C19 equatorial; hydrogen bond N10-H···N4 1.95 Å; hydrogen bond N20-H···O9 2.22 Å | 3.32 |
| 5 | H23-N1-C2-C3 167°; N4-C5-C6-N7 163°; C5-C6-N7-H27 35°; C5-C6-C8-O9 121°; C6-C8-N10-C11 21°; N10 on C11 equatorial; S15 on C14 equatorial; C18 on C19 equatorial; C13 on C14 equatorial; N20 on C19 equatorial | 4.36 |